# Calculated electron affinities of radicals (isolated molecules, 298.15 K, from a machine-learned potential, ±2 kJ/mol)

| radical | anion | electron affinity (kJ/mol) |
| --- | --- | --- |
| [CH2]C(=O)NC(=O)C1CC1 | [CH2-]C(=O)NC(=O)C1CC1 | 196.6 |
| CC(=O)[N]C(=O)C1CC1 | CC(=O)[N-]C(=O)C1CC1 | 329.2 |
| CC(=O)NC(=O)[C]1CC1 | CC(=O)NC(=O)[C-]1CC1 | 206.0 |